Calculated positions (Å) and forces (eV/Å, ±0.009), distorted molecules. Atoms in the order of the SMILES, hydrogens last

**C[S@](=O)/C(=C/[Si](C)(C)C)C1CC1**

Energy above the relaxed shape: 0.35 eV

atom x y z Fx Fy Fz
C1 0.69 0.93 3.49 0.71 0.53 -1.60
S2 -0.07 -0.60 2.91 -2.28 2.23 -0.35
O3 0.91 -1.63 3.05 2.23 -2.38 0.33
C4 -0.15 -0.16 1.14 -0.94 1.33 1.47
C5 0.57 -0.90 0.33 0.41 0.04 -1.80
Si6 0.75 -0.68 -1.54 -0.22 -0.83 0.37
C7 2.41 -1.45 -1.99 0.30 1.23 -1.22
C8 -0.61 -1.65 -2.41 -0.46 1.09 0.57
C9 0.72 1.09 -2.02 -1.11 0.47 -0.93
C10 -1.05 1.03 0.87 0.56 -0.47 -0.80
C11 -2.42 1.13 1.48 0.15 -0.85 0.21
C12 -2.28 0.87 0.00 0.13 -1.14 0.51
H13 0.06 1.79 3.23 0.11 -0.29 0.17
H14 1.68 1.03 2.96 -0.90 -0.15 0.59
H15 0.83 0.84 4.54 0.06 -0.07 0.62
H16 1.16 -1.67 0.78 0.22 -0.41 0.42
H17 3.24 -0.94 -1.48 -0.17 -0.07 -0.01
H18 2.43 -2.47 -1.70 0.06 -0.91 0.15
H19 2.63 -1.38 -3.10 -0.36 -0.17 1.19
H20 -0.61 -2.67 -2.08 -0.13 -0.43 0.05
H21 -0.46 -1.59 -3.46 0.23 -0.19 -0.81
H22 -1.61 -1.19 -2.25 0.57 -0.36 0.17
H23 -0.28 1.56 -1.89 0.87 -0.34 0.02
H24 0.99 1.20 -3.09 -0.14 -0.13 0.15
H25 1.47 1.63 -1.49 0.44 0.56 0.61
H26 -0.53 1.97 0.69 0.04 -0.12 0.24
H27 -2.71 0.28 2.12 -0.02 0.74 -0.45
H28 -2.72 2.11 1.79 -0.27 0.15 0.16
H29 -2.52 1.62 -0.71 -0.10 0.47 -0.20
H30 -2.48 -0.16 -0.33 0.01 0.48 0.17

**C=CCCC(=O)c1ccncc1**

Energy above the relaxed shape: 9.08 eV

atom x y z Fx Fy Fz
C1 4.23 1.01 0.73 -6.62 11.61 21.77
C2 3.15 0.55 1.29 -1.48 1.00 3.17
C3 2.35 -0.46 0.70 -5.62 -2.30 1.02
C4 0.85 0.13 0.52 1.09 -0.74 -6.95
C5 -0.23 -0.94 -0.29 9.22 -1.21 3.35
O6 0.26 -2.04 -0.53 -1.46 1.18 -0.21
C7 -1.49 -0.53 -0.49 -3.55 10.08 0.44
C8 -2.36 -1.26 -1.13 3.15 -9.69 -0.54
C9 -3.56 -1.00 -1.40 -9.53 2.92 -2.36
N10 -4.18 0.34 -1.07 -2.19 -6.54 -3.12
C11 -3.41 1.25 -0.79 9.91 -6.84 0.59
C12 -1.95 0.95 -0.39 -1.92 -6.01 -1.88
H13 4.51 0.67 0.08 9.46 -10.27 -21.29
H14 4.80 1.67 1.41 -0.05 -0.11 -1.23
H15 2.78 0.97 2.28 0.64 -0.57 -1.35
H16 2.01 -1.30 1.52 1.78 1.31 -2.25
H17 2.70 -0.78 -0.29 -0.19 -0.44 0.77
H18 0.89 1.06 -0.21 0.13 -1.63 1.26
H19 0.31 0.47 1.29 -1.37 1.05 3.68
H20 -1.93 -2.45 -1.16 -1.46 3.23 -0.66
H21 -4.35 -1.70 -1.98 2.14 1.66 1.81
H22 -3.66 2.06 -0.48 -3.63 9.82 2.84
H23 -1.27 1.54 0.08 1.55 2.51 1.14

**C=C/C=C(/C(=C)C)C(=O)c1ccc(C#N)cc1**

Energy above the relaxed shape: 0.51 eV

atom x y z Fx Fy Fz
C1 -2.97 0.14 2.79 -0.01 0.00 -0.02
C2 -1.97 -0.30 2.02 0.03 0.07 -0.04
C3 -2.12 -0.53 0.59 -0.14 0.00 0.11
C4 -1.13 -0.96 -0.23 -0.79 0.76 -0.56
C5 -1.31 -1.16 -1.67 -0.08 -0.01 -0.17
C6 -0.31 -1.63 -2.43 0.00 0.02 0.03
C7 -2.65 -0.83 -2.27 -0.01 -0.02 0.02
C8 0.20 -1.14 0.30 1.97 -6.73 3.06
O9 0.49 -2.33 0.82 -1.23 4.61 -2.04
C10 1.25 -0.16 0.32 0.07 1.26 -0.42
C11 0.95 1.11 -0.18 0.26 0.36 -0.03
C12 1.92 2.11 -0.18 -0.06 0.07 -0.04
C13 3.19 1.83 0.33 0.00 0.02 0.00
C14 4.19 2.86 0.33 -0.04 -0.04 0.00
N15 5.00 3.68 0.34 0.04 0.04 0.00
C16 3.49 0.56 0.83 -0.08 -0.07 -0.01
C17 2.52 -0.42 0.83 0.12 -0.19 0.11
H18 -3.95 0.34 2.37 0.00 0.00 0.01
H19 -2.84 0.30 3.85 -0.01 0.00 0.00
H20 -1.00 -0.50 2.47 0.00 -0.02 -0.01
H21 -3.10 -0.33 0.18 -0.02 -0.09 0.01
H22 -0.44 -1.78 -3.49 -0.01 0.00 -0.01
H23 0.65 -1.90 -2.01 0.00 -0.01 0.01
H24 -3.44 -1.44 -1.83 0.00 0.00 -0.01
H25 -2.63 -1.01 -3.34 0.00 -0.01 0.01
H26 -2.91 0.22 -2.10 0.01 -0.01 0.00
H27 -0.04 1.32 -0.57 0.02 -0.01 0.01
H28 1.70 3.09 -0.56 0.01 0.00 0.00
H29 4.48 0.36 1.22 -0.04 -0.01 -0.01
H30 2.73 -1.41 1.21 -0.02 0.01 -0.02